Enthalpies of homolysis of COCNS(=O)(=O)CCN (computed, gas phase, 298.15 K, ±0.02 eV):

bond: radicals formed; enthalpy of homolysis (eV)
N-H: COC[N]S(=O)(=O)CCN + [H] (hydrogen atom); 4.461
N-H: COCNS(=O)(=O)CC[NH] + [H] (hydrogen atom); 4.366
C-H: COCNS(=O)(=O)[CH]CN + [H] (hydrogen atom); 4.349
C-H: [CH2]OCNS(=O)(=O)CCN + [H] (hydrogen atom); 4.209
C-H: CO[CH]NS(=O)(=O)CCN + [H] (hydrogen atom); 4.164
C-H: COCNS(=O)(=O)C[CH]N + [H] (hydrogen atom); 3.885
C-N: [CH2]OC + [NH]S(=O)(=O)CCN; 3.850
C-N: [CH2]CS(=O)(=O)NCOC + [NH2] (amino radical); 3.715
C-C: [CH2]S(=O)(=O)NCOC + [CH2]N; 3.689
C-O: [CH3] (methyl radical) + NCCS(=O)(=O)NC[O]; 3.634
C-O: C[O] (methoxy radical) + [CH2]NS(=O)(=O)CCN; 3.589
C-S: COCN[S](=O)=O + [CH2]CN; 3.279
N-S: COC[NH] + NCC[S](=O)=O; 3.246